Bonds broken and formed, computed (isolated molecules, 298.15 K, bond dissociation enthalpies in kJ/mol, from a machine-learned potential, ±1.9 kJ/mol)

CSCOCCN + [H][H] → NCCOCS + C
Broken: S-C in CSCOCCN 309.2, H-H in [H][H] 435.4
Formed: S-H in NCCOCS 364.6, C-H in C 438.0
ΔH = 744.6 - 802.6 = -58.0 kJ/mol

CSCOCCO + N → CSN + COCCO
Broken: S-C in CSCOCCO 299.1, N-H in N 448.6
Formed: S-N in CSN 280.9, C-H in COCCO 404.1
ΔH = 747.7 - 685.0 = 62.7 kJ/mol

CSCOCF + F → FF + COCSC
Broken: F-C in CSCOCF 486.1, F-H in F 570.3
Formed: F-F in FF 160.4, C-H in COCSC 405.5
ΔH = 1056.4 - 565.9 = 490.5 kJ/mol

CSCOCNC(C)=O + [H][H] → CC(=O)NCO + CSC
Broken: O-C in CSCOCNC(C)=O 333.4, H-H in [H][H] 435.4
Formed: O-H in CC(=O)NCO 450.6, C-H in CSC 391.1
ΔH = 768.8 - 841.7 = -72.9 kJ/mol